Enthalpies of homolysis (calculated, gas phase, 298.15 K, some bonds left out, ±0.02 eV)

CON1CCOC(C(C)C)C1:

bond: radicals formed; enthalpy of homolysis (eV)
C-O: methyl radical ([CH3]) + CC(C)C1CN([O])CCO1; 2.369
N-O: methoxy radical (C[O]) + CC(C)C1C[N]CCO1; 2.389
C-C: CON1C[CH]OCC1 + isopropyl radical (C[CH]C); 3.777
C-C: C[CH]C1CN(OC)CCO1 + methyl radical ([CH3]); 3.863
C-H: CON1CCO[C](C(C)C)C1 + hydrogen atom ([H]); 4.171
C-H: CON1[CH]COC(C(C)C)C1 + hydrogen atom ([H]); 4.172
C-H: CON1[CH]C(C(C)C)OCC1 + hydrogen atom ([H]); 4.172
C-H: [CH2]ON1CCOC(C(C)C)C1 + hydrogen atom ([H]); 4.188
C-H: CON1C[CH]OC(C(C)C)C1 + hydrogen atom ([H]); 4.211
C-H: CON1CCOC([C](C)C)C1 + hydrogen atom ([H]); 4.229
C-H: [CH2]C(C)C1CN(OC)CCO1 + hydrogen atom ([H]); 4.410

CON1CCOC(C)C1:

C-O: methyl radical ([CH3]) + CC1CN([O])CCO1; 2.372
N-O: methoxy radical (C[O]) + CC1C[N]CCO1; 2.385
C-C: CON1C[CH]OCC1 + methyl radical ([CH3]); 3.892
C-H: CON1CCO[C](C)C1 + hydrogen atom ([H]); 4.162
C-H: CON1[CH]COC(C)C1 + hydrogen atom ([H]); 4.172
C-H: CON1[CH]C(C)OCC1 + hydrogen atom ([H]); 4.175
C-H: [CH2]ON1CCOC(C)C1 + hydrogen atom ([H]); 4.188
C-H: CON1C[CH]OC(C)C1 + hydrogen atom ([H]); 4.210
C-H: [CH2]C1CN(OC)CCO1 + hydrogen atom ([H]); 4.464

CON1CCOC(C=O)C1:

N-O: methoxy radical (C[O]) + O=CC1C[N]CCO1; 2.403
C-O: methyl radical ([CH3]) + [O]N1CCOC(C=O)C1; 2.410
C-C: CON1C[CH]OCC1 + formyl radical ([CH]=O); 3.480
C-H: CON1CCOC([C]=O)C1 + hydrogen atom ([H]); 3.933
C-H: CON1[CH]C(C=O)OCC1 + hydrogen atom ([H]); 4.172
C-H: CON1[CH]COC(C=O)C1 + hydrogen atom ([H]); 4.173
C-H: [CH2]ON1CCOC(C=O)C1 + hydrogen atom ([H]); 4.204
C-H: CON1C[CH]OC(C=O)C1 + hydrogen atom ([H]); 4.232

CON1CCOC(CN)C1:

C-O: methyl radical ([CH3]) + NCC1CN([O])CCO1; 2.376
N-O: methoxy radical (C[O]) + NCC1C[N]CCO1; 2.384
C-C: CON1C[CH]OCC1 + [CH2]N; 3.578
C-N: [CH2]C1CN(OC)CCO1 + amino radical ([NH2]); 3.783
C-H: CON1CCOC([CH]N)C1 + hydrogen atom ([H]); 3.994
C-H: CON1[CH]C(CN)OCC1 + hydrogen atom ([H]); 4.159
C-H: CON1[CH]COC(CN)C1 + hydrogen atom ([H]); 4.170
C-H: [CH2]ON1CCOC(CN)C1 + hydrogen atom ([H]); 4.190
C-H: CON1CCO[C](CN)C1 + hydrogen atom ([H]); 4.195
C-H: CON1C[CH]OC(CN)C1 + hydrogen atom ([H]); 4.224
N-H: CON1CCOC(C[NH])C1 + hydrogen atom ([H]); 4.347

CON1CCOC(CO)C1:

C-O: methyl radical ([CH3]) + [O]N1CCOC(CO)C1; 2.383
N-O: methoxy radical (C[O]) + OCC1C[N]CCO1; 2.388
C-C: CON1C[CH]OCC1 + [CH2]O; 3.779
C-H: CON1CCOC([CH]O)C1 + hydrogen atom ([H]); 4.151
C-H: CON1[CH]C(CO)OCC1 + hydrogen atom ([H]); 4.167
C-O: [CH2]C1CN(OC)CCO1 + hydroxyl radical ([OH]); 4.170
C-H: CON1[CH]COC(CO)C1 + hydrogen atom ([H]); 4.172
C-H: CON1CCO[C](CO)C1 + hydrogen atom ([H]); 4.203
C-H: CON1C[CH]OC(CO)C1 + hydrogen atom ([H]); 4.275
C-H: [CH2]ON1CCOC(CO)C1 + hydrogen atom ([H]); 4.276
O-H: CON1CCOC(C[O])C1 + hydrogen atom ([H]); 4.622

CON1CCOC(Cc2ccccc2)C1:

C-O: methyl radical ([CH3]) + [O]N1CCOC(Cc2ccccc2)C1; 2.351
N-O: methoxy radical (C[O]) + c1ccc(CC2C[N]CCO2)cc1; 2.369
C-C: CON1C[CH]OCC1 + benzyl radical ([CH2]c1ccccc1); 3.332
C-H: CON1CCOC([CH]c2ccccc2)C1 + hydrogen atom ([H]); 3.891
C-H: CON1CCO[C](Cc2ccccc2)C1 + hydrogen atom ([H]); 4.142
C-H: CON1[CH]C(Cc2ccccc2)OCC1 + hydrogen atom ([H]); 4.160
C-H: CON1[CH]COC(Cc2ccccc2)C1 + hydrogen atom ([H]); 4.161
C-H: [CH2]ON1CCOC(Cc2ccccc2)C1 + hydrogen atom ([H]); 4.182
C-H: CON1C[CH]OC(Cc2ccccc2)C1 + hydrogen atom ([H]); 4.206
C-C: [CH2]C1CN(OC)CCO1 + phenyl radical ([c]1ccccc1); 4.489
C-H: CON1CCOC(Cc2[c]cccc2)C1 + hydrogen atom ([H]); 4.848
C-H: CON1CCOC(Cc2c[c]ccc2)C1 + hydrogen atom ([H]); 4.849
C-H: CON1CCOC(Cc2cc[c]cc2)C1 + hydrogen atom ([H]); 4.864

CON1CCOC(F)C1:

N-O: methoxy radical (C[O]) + FC1C[N]CCO1; 2.390
C-O: methyl radical ([CH3]) + [O]N1CCOC(F)C1; 2.395
C-H: CON1[CH]C(F)OCC1 + hydrogen atom ([H]); 4.099
C-H: CON1[CH]COC(F)C1 + hydrogen atom ([H]); 4.170
C-H: [CH2]ON1CCOC(F)C1 + hydrogen atom ([H]); 4.202
C-H: CON1C[CH]OC(F)C1 + hydrogen atom ([H]); 4.291
C-H: CON1CCO[C](F)C1 + hydrogen atom ([H]); 4.341
C-F: CON1C[CH]OCC1 + fluorine atom ([F]); 5.088

CON1CCOC(O)C1:

C-O: methyl radical ([CH3]) + [O]N1CCOC(O)C1; 2.335
N-O: methoxy radical (C[O]) + OC1C[N]CCO1; 2.417
C-H: CON1CCO[C](O)C1 + hydrogen atom ([H]); 4.138
C-H: CON1[CH]C(O)OCC1 + hydrogen atom ([H]); 4.174
C-H: CON1C[CH]OC(O)C1 + hydrogen atom ([H]); 4.193
C-H: [CH2]ON1CCOC(O)C1 + hydrogen atom ([H]); 4.204
C-H: CON1[CH]COC(O)C1 + hydrogen atom ([H]); 4.205
C-O: CON1C[CH]OCC1 + hydroxyl radical ([OH]); 4.320
O-H: CON1CCOC([O])C1 + hydrogen atom ([H]); 4.517